**Geometry (computed, isolated molecules, Å, at the energy minimum)**

CCOC(=O)COS(=O)(=O)O, C4H8O6S

Rotational constants (GHz): 2.999, 0.462, 0.445

19
C4H8O6S
O -1.740 2.525 0.341
C 1.915 -0.993 0.378
H -2.008 -1.175 -0.072
O -2.395 0.584 -0.963
C -1.647 -0.152 -0.009
H 2.155 -1.332 -0.627
O 0.384 0.567 -1.120
C -0.161 -0.127 -0.291
H 2.042 -2.926 1.307
H 2.166 -1.565 2.430
O -1.282 2.451 -2.057
H -0.491 1.895 -1.872
H -1.813 0.228 0.997
O 0.472 -0.965 0.510
O -3.543 2.673 -1.346
C 2.439 -1.922 1.440
H 3.524 -1.967 1.375
S -2.299 2.177 -0.918
H 2.285 0.023 0.496

Clc1cccc(CCc2ccccc2)c1, C14H13Cl

Rotational constants (GHz): 0.738, 0.424, 0.319

28
C14H13Cl
H 0.831 -1.649 3.971
H -1.337 2.335 -1.544
H -0.465 3.001 0.637
H -2.057 1.342 -0.282
H 2.376 -1.421 2.050
C 0.658 -0.889 3.222
H 0.728 -2.894 -3.222
C 0.352 -1.996 -2.756
C -0.654 0.314 -1.518
C 1.300 0.216 1.179
C -0.087 2.078 0.195
C 0.172 0.407 -2.638
C -1.128 1.553 -0.813
H -1.109 -0.122 4.171
H 0.832 2.324 -0.340
C 0.670 -0.737 -3.251
C -0.654 0.941 2.365
H -1.602 -1.050 -0.147
H 0.427 1.383 -3.032
C -0.975 -0.948 -1.022
C 1.526 -0.760 2.144
Cl -0.877 -3.642 -1.005
H 1.307 -0.652 -4.120
H 1.970 0.304 0.334
C -0.433 -0.033 3.332
C -0.472 -2.083 -1.643
C 0.207 1.076 1.276
H -1.505 1.604 2.456

C/C(=C/CCO)CF, C6H11FO

Rotational constants (GHz): 2.703, 1.455, 1.102

19
C6H11FO
C -2.280 -0.365 0.398
H -0.849 -1.687 0.311
H -0.059 1.461 1.309
H -3.305 -0.344 0.031
C 1.009 0.298 -0.030
H 2.173 1.002 1.634
O -1.766 -1.628 0.026
C 1.071 -0.565 -1.249
C -0.119 0.886 0.390
H -2.027 1.717 -0.039
H -2.309 -0.257 1.487
C 2.302 0.429 0.719
H 2.698 -0.554 0.976
H -1.449 0.635 -1.295
F 1.255 -1.894 -0.842
H 3.053 0.927 0.103
H 0.161 -0.538 -1.839
C -1.487 0.786 -0.217
H 1.928 -0.311 -1.873

CP(C)[C@@]1(C(F)(F)F)C[C@@H](C[C@H]2CN[C@H]3CCCCC[C@H]23)CCS1, C18H31F3NPS

Rotational constants (GHz): 0.441, 0.086, 0.082

55
C18H31F3NPS
H 2.349 -1.206 -3.610
S 2.414 1.119 -3.620
C 0.929 1.771 -1.367
C 3.352 2.468 -1.416
H -0.204 4.407 -4.418
H -1.058 0.031 -0.535
H -3.510 -2.069 5.155
H 0.023 1.790 -1.976
C -0.172 0.101 0.106
H 3.676 4.211 -4.175
H -4.468 -2.785 1.108
H -2.605 -1.568 0.056
C -3.083 -1.873 4.171
C 1.145 -0.674 -1.897
F 4.305 3.121 -2.091
C 1.048 0.362 -0.781
H -0.329 0.967 0.758
C -0.070 -1.133 0.988
H 0.237 -0.619 -2.506
P 1.598 3.975 -2.915
C -1.340 -1.421 1.792
H -1.708 -0.463 2.184
H -4.783 -2.960 3.445
C 0.002 3.582 -3.735
H -3.271 -3.771 3.127
H -4.221 -1.195 1.795
H 1.100 -2.912 2.850
H -1.146 -1.058 4.683
H 0.153 -2.020 0.384
C 0.971 -1.031 2.103
F 3.905 1.316 -1.004
H 0.788 2.492 -0.558
H -0.810 3.540 -3.013
H -2.100 -3.105 0.732
C 2.622 4.151 -4.430
C 2.087 2.261 -2.253
C -0.847 -2.285 2.969
H -3.357 -0.843 3.929
C 2.361 -0.490 -2.788
C -1.557 -1.987 4.282
H 0.902 -0.041 2.566
H 1.188 -1.678 -1.470
C -2.446 -2.100 0.998
H -1.017 -3.335 2.711
N 0.613 -2.059 3.085
H 2.465 3.347 -5.148
F 3.099 3.180 -0.311
C -3.786 -2.197 1.725
H -1.292 -2.770 4.996
H 2.328 5.094 -4.892
H 3.282 -0.635 -2.227
H 0.044 2.654 -4.306
H 1.946 0.302 -0.162
H 1.999 -1.167 1.771
C -3.750 -2.788 3.137

C[Si](C)(C/C=N\O)c1cc(/C=N/O)cc2c(C#N)ncc(N)c12, C15H17N5O2Si

Rotational constants (GHz): 0.258, 0.213, 0.143

40
C15H17N5O2Si
C 0.285 1.120 -0.751
C -0.587 1.599 -1.763
C -1.789 0.911 -2.052
H 2.708 3.450 -1.290
H -0.927 -2.428 2.176
C 0.711 1.135 2.871
C 1.545 1.771 -0.655
H 2.161 -1.781 2.936
N -1.874 3.655 -4.273
H -0.236 1.677 2.915
H 1.475 1.801 2.478
C -0.788 -1.460 2.660
H -5.015 -3.274 -0.955
C 1.949 -2.678 1.038
C -3.350 -0.932 -1.671
H -1.687 -1.417 0.363
N 2.534 1.253 0.174
C -0.222 2.775 -2.471
H 3.399 1.767 0.109
N 0.896 3.444 -2.270
H 0.980 0.858 3.892
H 2.697 0.269 -0.004
O -4.876 -2.504 -1.510
C -1.117 3.291 -3.476
H 2.970 -0.904 1.640
H -1.757 -0.963 2.701
H 1.495 -3.577 1.437
H -3.972 -0.571 -2.487
C -1.315 -0.600 -0.237
C 1.767 2.924 -1.392
N -3.681 -1.979 -1.018
N 2.285 -2.799 -0.189
H 3.051 -1.820 -1.584
C -0.138 0.035 0.099
H -2.428 1.273 -2.847
C 2.077 -1.470 1.892
O 2.860 -1.599 -0.670
Si 0.511 -0.396 1.830
C -2.128 -0.207 -1.336
H -0.470 -1.649 3.688